Proton affinities, calculated (gas phase, 298.15 K, ±2 kJ/mol)

O=C1CC(S)CN1Br

{"ion_formed": "[OH+]=C1CC(S)CN1Br", "atom": "O", "proton_affinity_kj_per_mol": 869}
{"ion_formed": "O=C1CC([SH2+])CN1Br", "atom": "S", "proton_affinity_kj_per_mol": 763}

C#CCc1ccc(-c2ccc(N)cc2)s1

{"ion_formed": "C#CCc1ccc(-c2ccc([NH3+])cc2)s1", "atom": "N", "proton_affinity_kj_per_mol": 886}